## Tautomeric equilibria, calculated (isolated molecules, 298.15 K, machine-learned potential, ±3 kJ/mol)

tautomer A,tautomer B,ΔH (A to B) (kJ/mol),ΔG (A to B) (kJ/mol)
CC(=O)N(C)C1OCCC(C)(CN)C1N(C)C,C=C(O)N(C)C1OCCC(C)(CN)C1N(C)C,103.3,103.6
CC(=O)N(C)c1cnn(C(N)[Si](C)(C)C)n1,C=C(O)N(C)c1cnn(C(N)[Si](C)(C)C)n1,95.1,98.5
CC(=O)N(C)c1nc2onnc2c(F)c1Br,C=C(O)N(C)c1nc2onnc2c(F)c1Br,83.8,86.3
CC(=O)N(C)c1nocc1SC1CCCc2sc(C(C)(C)C)nc21,C=C(O)N(C)c1nocc1SC1CCCc2sc(C(C)(C)C)nc21,93.2,98.6
CC(=O)N(C=NO)c1nnco1,C=C(O)N(C=NO)c1nnco1,86.6,90.0
CC(=O)N(C=NO)c1nnco1,C=C(O)N(CN=O)c1nnco1,142.4,146.6
CC(=O)N(C=NO)c1nnco1,CC(=O)N(CN=O)c1nnco1,59.1,61.8
CC(=O)N(CC=NO)c1cc(N(CN)C2CCCC2)ncc1C,C=C(O)N(CC=NO)c1cc(N(CN)C2CCCC2)ncc1C,98.5,101.2
CC(=O)N(CC=NO)c1cc(N(CN)C2CCCC2)ncc1C,C=C(O)N(CCN=O)c1cc(N(CN)C2CCCC2)ncc1C,168.2,168.1
CC(=O)N(CC=NO)c1cc(N(CN)C2CCCC2)ncc1C,CC(=O)N(CCN=O)c1cc(N(CN)C2CCCC2)ncc1C,59.3,59.7